# Proton affinities (calculated, isolated molecules, 298.15 K, from a machine-learned potential, ±2 kJ/mol)

## CCC1NC(=O)C1N(C)C

{"ion_formed": "CCC1NC(=O)C1[NH+](C)C", "atom": "N", "proton_affinity_kj_per_mol": 942}
{"ion_formed": "CCC1NC(=[OH+])C1N(C)C", "atom": "O", "proton_affinity_kj_per_mol": 881}

## CN(C)C1C(=O)NC1CF

{"ion_formed": "C[NH+](C)C1C(=O)NC1CF", "atom": "N", "proton_affinity_kj_per_mol": 939}
{"ion_formed": "CN(C)C1C(=[OH+])NC1CF", "atom": "O", "proton_affinity_kj_per_mol": 868}